Bond lengths and angles (calculated, gas phase, atoms numbered as in the SMILES, hydrogens last)

C(#C[C@@]12CCNC[C@H]1CCSC2)n1cnnc1:

bond: length (Å)
C1#C2: 1.204
C2-C3: 1.468
C3-C4: 1.539
C4-C5: 1.526
C5-N6: 1.458
N6-C7: 1.457
C7-C8: 1.528
C8-C9: 1.524
C9-C10: 1.522
C10-S11: 1.808
S11-C12: 1.803
C1-N13: 1.354
N13:C14: 1.375
C14:N15: 1.299
N15:N16: 1.389
N16:C17: 1.300
C8-C3: 1.546
C17:N13: 1.374
C12-C3: 1.536

angle: value (degrees)
C2-C1-N13: 176.4
C1-C2-C3: 179.4
C2-C3-C4: 109.5
C2-C3-C8: 110.7
C2-C3-C12: 109.0
C4-C3-C8: 108.3
C4-C3-C12: 109.3
C8-C3-C12: 110.1
C3-C4-C5: 111.5
C4-C5-N6: 113.6
C5-N6-C7: 111.9
N6-C7-C8: 114.4
C7-C8-C9: 111.8
C7-C8-C3: 110.2

NC(=O)c1c(N)ncnc1N:

bond: length (Å)
N1-C2: 1.372
C2=O3: 1.226
C2-C4: 1.477
C4:C5: 1.419
C5-N6: 1.339
C5:N7: 1.347
N7:C8: 1.321
C8:N9: 1.329
N9:C10: 1.339
C10-N11: 1.376
C10:C4: 1.406

angle: value (degrees)
N1-C2-O3: 119.9
N1-C2-C4: 117.4
O3-C2-C4: 122.7
C2-C4-C5: 119.7
C2-C4-C10: 125.1
C5-C4-C10: 115.2
C4-C5-N6: 122.3
C4-C5-N7: 121.8
N6-C5-N7: 115.8
C5-N7-C8: 116.0
N7-C8-N9: 128.2
C8-N9-C10: 115.8
N9-C10-N11: 114.2
N9-C10-C4: 122.7

CC(C)(C)N1CC[C@@H](F)CC1=O:

bond: length (Å)
C1-C2: 1.528
C2-C3: 1.529
C2-C4: 1.529
C2-N5: 1.498
N5-C6: 1.467
C6-C7: 1.516
C7-C8: 1.504
C8-F9: 1.398
C8-C10: 1.503
C10-C11: 1.521
C11=O12: 1.222
C11-N5: 1.369

angle: value (degrees)
C1-C2-C3: 108.3
C1-C2-C4: 106.8
C1-C2-N5: 110.5
C3-C2-C4: 111.3
C3-C2-N5: 109.7
C4-C2-N5: 110.0
C2-N5-C6: 117.5
C2-N5-C11: 118.1
C6-N5-C11: 120.6
N5-C6-C7: 113.5
C6-C7-C8: 110.2
C7-C8-F9: 108.3
C7-C8-C10: 109.4
F9-C8-C10: 108.8

O/N=C\c1ccc(Cl)cc1:

bond: length (Å)
O1-N2: 1.397
N2=C3: 1.281
C3-C4: 1.466
C4:C5: 1.402
C5:C6: 1.388
C6:C7: 1.388
C7-Cl8: 1.729
C7:C9: 1.388
C9:C10: 1.386
C10:C4: 1.401

angle: value (degrees)
O1-N2-C3: 113.5
N2-C3-C4: 132.9
C3-C4-C5: 125.8
C3-C4-C10: 115.9
C5-C4-C10: 118.3
C4-C5-C6: 120.4
C5-C6-C7: 119.9
C6-C7-Cl8: 119.5
C6-C7-C9: 121.0
Cl8-C7-C9: 119.5
C7-C9-C10: 118.8
C9-C10-C4: 121.6

N[C@@H]1[C@H](S)CCN[C@@H]1OC(=O)n1nnc(CSc2n[nH]nc2Cl)n1:

bond: length (Å)
N1-C2: 1.446
C2-C3: 1.532
C3-S4: 1.838
C3-C5: 1.527
C5-C6: 1.517
C6-N7: 1.462
N7-C8: 1.405
C8-O9: 1.500
O9-C10: 1.309
C10=O11: 1.195
C10-N12: 1.435
N12:N13: 1.339
N13:N14: 1.294
N14:C15: 1.366
C15-C16: 1.482
C16-S17: 1.816
S17-C18: 1.738
C18:N19: 1.332
N19:N20: 1.329
N20:N21: 1.321
N21:C22: 1.325
C22-Cl23: 1.696
C15:N24: 1.318
C8-C2: 1.529
N24:N12: 1.331
C22:C18: 1.407

angle: value (degrees)
N1-C2-C3: 111.0
N1-C2-C8: 115.6
C3-C2-C8: 111.8
C2-C3-S4: 111.8
C2-C3-C5: 109.8
S4-C3-C5: 111.9
C3-C5-C6: 111.0
C5-C6-N7: 109.1
C6-N7-C8: 115.7
N7-C8-O9: 113.8
N7-C8-C2: 112.3
O9-C8-C2: 104.4
C8-O9-C10: 114.4
O9-C10-O11: 129.1